# Conformers (calculated, gas phase, atoms numbered as in the SMILES, hydrogens last, machine-learned potential, ±0.004 eV)

## CS(=O)(=O)CC(=O)/C=C/CC1CC1

conformer	shape	ΔE (eV)
1	C1-S2-C5-C6 61°; S2-C5-C6-O7 -87°; C5-C6-C8-C9 -10°; C8-C9-C10-C11 1°; C9-C10-C11-C12 -151°	0.000
2	C1-S2-C5-C6 -63°; S2-C5-C6-O7 87°; C5-C6-C8-C9 6°; C8-C9-C10-C11 -122°; C9-C10-C11-C12 -153°	0.001
3	C1-S2-C5-C6 61°; S2-C5-C6-O7 -87°; C5-C6-C8-C9 -10°; C8-C9-C10-C11 116°; C9-C10-C11-C12 -82°	0.013
4	C1-S2-C5-C6 -65°; S2-C5-C6-O7 92°; C5-C6-C8-C9 -175°; C8-C9-C10-C11 119°; C9-C10-C11-C12 81°	0.029
5	C1-S2-C5-C6 -64°; S2-C5-C6-O7 93°; C5-C6-C8-C9 -171°; C8-C9-C10-C11 -121°; C9-C10-C11-C12 -151°	0.032

## CS(=O)(=O)CC(=O)/C=C/CCN

conformer	shape	ΔE (eV)
1	C1-S2-C5-C6 -59°; S2-C5-C6-O7 90°; C5-C6-C8-C9 6°; C8-C9-C10-C11 -107°; C9-C10-C11-N12 -57°	0.000
2	C1-S2-C5-C6 -58°; S2-C5-C6-O7 91°; C5-C6-C8-C9 8°; C8-C9-C10-C11 -103°; C9-C10-C11-N12 -57°	0.041
3	C1-S2-C5-C6 68°; S2-C5-C6-O7 -89°; C5-C6-C8-C9 -159°; C8-C9-C10-C11 -93°; C9-C10-C11-N12 67°	0.052
4	C1-S2-C5-C6 -65°; S2-C5-C6-O7 85°; C5-C6-C8-C9 3°; C8-C9-C10-C11 -131°; C9-C10-C11-N12 -66°	0.072
5	C1-S2-C5-C6 -62°; S2-C5-C6-O7 88°; C5-C6-C8-C9 8°; C8-C9-C10-C11 -116°; C9-C10-C11-N12 -176°	0.085

## CS(=O)(=O)CC(=O)/C=C\CF

conformer	shape	ΔE (eV)
1	C1-S2-C5-C6 -68°; S2-C5-C6-O7 93°; C5-C6-C8-C9 -173°; C8-C9-C10-F11 173°	0.000
2	C1-S2-C5-C6 169°; S2-C5-C6-O7 -121°; C5-C6-C8-C9 180°; C8-C9-C10-F11 179°	0.089

## CS(=O)(=O)CC(=O)/C=C/CN

conformer	shape	ΔE (eV)
1	C1-S2-C5-C6 -61°; S2-C5-C6-O7 87°; C5-C6-C8-C9 11°; C8-C9-C10-N11 -2°; C9-C10-N11-H21 -71°	0.000
2	C1-S2-C5-C6 63°; S2-C5-C6-O7 -86°; C5-C6-C8-C9 -11°; C8-C9-C10-N11 -1°; C9-C10-N11-H21 -59°	0.002
3	C1-S2-C5-C6 -66°; S2-C5-C6-O7 91°; C5-C6-C8-C9 -175°; C8-C9-C10-N11 3°; C9-C10-N11-H21 -173°	0.007
4	C1-S2-C5-C6 -62°; S2-C5-C6-O7 88°; C5-C6-C8-C9 8°; C8-C9-C10-N11 -114°; C9-C10-N11-H21 -65°	0.010
5	C1-S2-C5-C6 64°; S2-C5-C6-O7 -96°; C5-C6-C8-C9 174°; C8-C9-C10-N11 0°; C9-C10-N11-H21 60°	0.016

## CS(=O)(=O)CC(=O)/C=C\CN

conformer	shape	ΔE (eV)
1	C1-S2-C5-C6 66°; S2-C5-C6-O7 -91°; C5-C6-C8-C9 166°; C8-C9-C10-N11 -161°; C9-C10-N11-H21 72°	0.000
2	C1-S2-C5-C6 68°; S2-C5-C6-O7 -88°; C5-C6-C8-C9 179°; C8-C9-C10-N11 180°; C9-C10-N11-H21 171°	0.008
3	C1-S2-C5-C6 -71°; S2-C5-C6-O7 80°; C5-C6-C8-C9 162°; C8-C9-C10-N11 -157°; C9-C10-N11-H21 -173°	0.016
4	C1-S2-C5-C6 66°; S2-C5-C6-O7 -90°; C5-C6-C8-C9 154°; C8-C9-C10-N11 92°; C9-C10-N11-H21 -74°	0.016
5	C1-S2-C5-C6 -71°; S2-C5-C6-O7 81°; C5-C6-C8-C9 133°; C8-C9-C10-N11 -107°; C9-C10-N11-H21 -61°	0.017

## CS(=O)(=O)CC(=O)/C=C/CO

conformer	shape	ΔE (eV)
1	C1-S2-C5-C6 61°; S2-C5-C6-O7 -87°; C5-C6-C8-C9 -11°; C8-C9-C10-O11 2°; C9-C10-O11-H21 71°	0.000
2	C1-S2-C5-C6 -66°; S2-C5-C6-O7 93°; C5-C6-C8-C9 -175°; C8-C9-C10-O11 2°; C9-C10-O11-H21 66°	0.004
3	C1-S2-C5-C6 59°; S2-C5-C6-O7 -88°; C5-C6-C8-C9 -12°; C8-C9-C10-O11 -3°; C9-C10-O11-H21 177°	0.009
4	C1-S2-C5-C6 -67°; S2-C5-C6-O7 88°; C5-C6-C8-C9 -175°; C8-C9-C10-O11 -2°; C9-C10-O11-H21 175°	0.032
5	C1-S2-C5-C6 64°; S2-C5-C6-O7 -87°; C5-C6-C8-C9 -9°; C8-C9-C10-O11 -126°; C9-C10-O11-H21 64°	0.038